Computed conformers (gas phase, atoms numbered as in the SMILES, hydrogens last, ±0.4 kJ/mol):

**O=C(Cc1nnsn1)c1ccc2c(c1)CCCC2**

conformer	shape	energy above the lowest (kJ/mol)
1	O1-C2-C3-C4 -120°; C2-C3-C4-N5 -125°; O1-C2-C9-C10 11°	0.0
2	O1-C2-C3-C4 3°; C2-C3-C4-N5 84°; O1-C2-C9-C10 177°	0.0
3	O1-C2-C3-C4 -1°; C2-C3-C4-N5 -88°; O1-C2-C9-C10 1°	0.2
4	O1-C2-C3-C4 -119°; C2-C3-C4-N5 -128°; O1-C2-C9-C10 -170°	0.9

**CP(C)[C@H](O)C(=O)C[SiH3]**

conformer	shape	energy above the lowest (kJ/mol)
1	C1-P2-C4-O5 53°; P2-C4-O5-H17 -115°; P2-C4-C6-O7 114°; C4-C6-C8-Si9 -95°; hydrogen bond O5-H···O7 1.97 Å	0.0
2	C1-P2-C4-O5 -51°; P2-C4-O5-H17 -119°; P2-C4-C6-O7 118°; C4-C6-C8-Si9 116°; hydrogen bond O5-H···O7 1.97 Å	0.1
3	C1-P2-C4-O5 -58°; P2-C4-O5-H17 -112°; P2-C4-C6-O7 109°; C4-C6-C8-Si9 -138°; hydrogen bond O5-H···O7 1.97 Å	14.7
4	C1-P2-C4-O5 -170°; P2-C4-O5-H17 40°; P2-C4-C6-O7 -77°; C4-C6-C8-Si9 96°	15.4

**CSC(C)(C)Cc1ccccc1**

conformer	shape	energy above the lowest (kJ/mol)
1	C1-S2-C3-C4 -38°; S2-C3-C6-C7 -59°; C3-C6-C7-C8 -85°	0.0
2	C1-S2-C3-C4 173°; S2-C3-C6-C7 -177°; C3-C6-C7-C8 -89°	1.0
3	C1-S2-C3-C4 56°; S2-C3-C6-C7 180°; C3-C6-C7-C8 90°	1.3
4	C1-S2-C3-C4 174°; S2-C3-C6-C7 -63°; C3-C6-C7-C8 -93°	2.1
5	C1-S2-C3-C4 67°; S2-C3-C6-C7 69°; C3-C6-C7-C8 -88°	4.2

**O=C1C[C@H](F)CCN1Cl**

conformer	shape	energy above the lowest (kJ/mol)
1	differs in other angles	0.0
2	differs in other angles	3.2
3	differs in other angles	16.0

**NCc1c[nH]c2cc(Br)ccc12**

conformer	shape	energy above the lowest (kJ/mol)
1	H13-N1-C2-C3 177°; N1-C2-C3-C4 -126°	0.0
2	H13-N1-C2-C3 56°; N1-C2-C3-C4 -108°	0.8

**CO[C@H]1CO[C@]23CC[C@H](NO)N[C@H]2CCN[C@]13N**

conformer	shape	energy above the lowest (kJ/mol)
1	C1-O2-C3-C4 160°; C8-C9-N10-O11 -171°; C9-N10-O11-H31 -125°; N16-C17-N18-H39 76°; O5 on C6 equatorial; C17 on C6 axial; N10 on C9 axial; C14 on C13 equatorial; O5 on C6 axial; C7 on C6 equatorial; N12 on C13 axial; N18 on C17 axial; C3 on C17 equatorial	0.0
2	C1-O2-C3-C4 158°; C8-C9-N10-O11 -69°; C9-N10-O11-H31 122°; N16-C17-N18-H39 -76°; O5 on C6 axial; C17 on C6 equatorial; N10 on C9 equatorial; C14 on C13 axial; O5 on C6 equatorial; C7 on C6 axial; N12 on C13 equatorial; N18 on C17 equatorial; C3 on C17 axial	1.5
3	C1-O2-C3-C4 158°; C8-C9-N10-O11 159°; C9-N10-O11-H31 97°; N16-C17-N18-H39 -74°; O5 on C6 axial; C17 on C6 equatorial; N10 on C9 equatorial; C14 on C13 axial; O5 on C6 equatorial; C7 on C6 axial; N12 on C13 equatorial; N18 on C17 equatorial; C3 on C17 axial	4.8
4	C1-O2-C3-C4 80°; C8-C9-N10-O11 167°; C9-N10-O11-H31 76°; N16-C17-N18-H39 -153°	11.8
5	C1-O2-C3-C4 158°; C8-C9-N10-O11 53°; C9-N10-O11-H31 126°; N16-C17-N18-H39 -76°; O5 on C6 axial; C17 on C6 equatorial; N10 on C9 equatorial; C14 on C13 axial; O5 on C6 equatorial; C7 on C6 axial; N12 on C13 equatorial; N18 on C17 equatorial; C3 on C17 axial	18.1